# Calculated bonds broken and formed (gas phase, 298.15 K, bond dissociation enthalpies in kJ/mol, ±2 kJ/mol)

CS(=O)C1CN1 + BrBr → CS(=O)C1CN1Br + Br; broken N-H in CS(=O)C1CN1 407.7, Br-Br in BrBr 192.5; formed N-Br in CS(=O)C1CN1Br 191.5, H-Br in Br 364.7; ΔH 600.2 - 556.2 = 44.0 kJ/mol

Cc1ccc(C(N)=O)o1 + CCl → CNC(=O)c1ccc(C)o1 + Cl; broken N-H in Cc1ccc(C(N)=O)o1 471.4, C-Cl in CCl 349.7; formed N-C in CNC(=O)c1ccc(C)o1 398.8, H-Cl in Cl 431.1; ΔH 821.1 - 829.9 = -8.8 kJ/mol

N#CC1SSCC1F + ClCl → Cl + N#CC1(Cl)SSCC1F; broken H-C in N#CC1SSCC1F 347.5, Cl-Cl in ClCl 242.0; formed H-Cl in Cl 431.1, C-Cl in N#CC1(Cl)SSCC1F 251.1; ΔH 589.5 - 682.2 = -92.7 kJ/mol

CC(=S)C(N)=O + CCl → CC(N)=O + CC(=S)Cl; broken C-C in CC(=S)C(N)=O 339.5, C-Cl in CCl 349.7; formed C-C in CC(N)=O 366.9, C-Cl in CC(=S)Cl 332.3; ΔH 689.2 - 699.2 = -10.0 kJ/mol

NCOc1nn[nH]n1 + Cl → Clc1nn[nH]n1 + NCO; broken C-O in NCOc1nn[nH]n1 475.2, Cl-H in Cl 431.1; formed C-Cl in Clc1nn[nH]n1 423.6, O-H in NCO 438.2; ΔH 906.3 - 861.8 = 44.5 kJ/mol